# Enthalpies of isomers, computed (gas phase, 298.15 K, from a machine-learned potential, ±0.18 kcal/mol)

## C5H13NSi

isomer	ΔH relative to the lowest isomer listed (kcal/mol)
CC(C)/C=N/C[SiH3]	0.0
CC(C)/C=N\C[SiH3]	3.0

## C11H18F3NO

isomer	ΔH relative to the lowest isomer listed (kcal/mol)
FC(F)(F)O[C@]12CCC[C@H]1CCCNCC2	0.0
FC(F)(F)O[C@]12CCC[C@@H]1CCCNCC2	1.5

## C6H12N2

isomer	ΔH relative to the lowest isomer listed (kcal/mol)
C1C[C@H]2NCN[C@H]2C1	0.0
C1C[C@H]2NCN[C@@H]2C1	13.6

## C7H9NO

isomer	ΔH relative to the lowest isomer listed (kcal/mol)
C#CCC(=O)/C=C/CN	0.0
C#CCC(=O)/C=C\CN	1.9